Enthalpies of homolysis, computed (isolated molecules, 298.15 K, machine-learned potential, ±0.4 kcal/mol)

**CCC1=NOCC1**

bond: radicals formed, enthalpy of homolysis (kcal/mol)
C-C: [CH3] (methyl radical) + [CH2]C1=NOCC1, 75.8
C-H: CCC1=NOC[CH]1 + [H] (hydrogen atom), 83.8
C-H: C[CH]C1=NOCC1 + [H] (hydrogen atom), 85.1
C-H: CCC1=NO[CH]C1 + [H] (hydrogen atom), 92.9
C-H: [CH2]CC1=NOCC1 + [H] (hydrogen atom), 102.0
C-C: [CH2]C (ethyl radical) + [C]1=NOCC1, 105.4

**CN(C)C1=NOCC1**

C-N: [CH3] (methyl radical) + C[N]C1=NOCC1, 68.1
C-H: CN(C)C1=NOC[CH]1 + [H] (hydrogen atom), 85.4
C-H: [CH2]N(C)C1=NOCC1 + [H] (hydrogen atom), 91.1
C-H: CN(C)C1=NO[CH]C1 + [H] (hydrogen atom), 92.4
C-N: C[N]C + [C]1=NOCC1, 100.5

**COCC1=NOCC1**

C-O: C[O] (methoxy radical) + [CH2]C1=NOCC1, 70.6
C-H: CO[CH]C1=NOCC1 + [H] (hydrogen atom), 82.1
C-H: COCC1=NOC[CH]1 + [H] (hydrogen atom), 84.1
C-O: [CH3] (methyl radical) + [O]CC1=NOCC1, 84.6
C-H: COCC1=NO[CH]C1 + [H] (hydrogen atom), 93.2
C-H: [CH2]OCC1=NOCC1 + [H] (hydrogen atom), 96.5
C-C: [CH2]OC + [C]1=NOCC1, 101.7

**CS(=O)C1=NOCC1**

C-S: [CH3] (methyl radical) + O=[S]C1=NOCC1, 51.1
C-S: C[S]=O + [C]1=NOCC1, 64.2
C-H: CS(=O)C1=NOC[CH]1 + [H] (hydrogen atom), 83.3
C-H: CS(=O)C1=NO[CH]C1 + [H] (hydrogen atom), 94.1
C-H: [CH2]S(=O)C1=NOCC1 + [H] (hydrogen atom), 103.0

**FC(F)(F)C1=NOCC1**

C-H: FC(F)(F)C1=NOC[CH]1 + [H] (hydrogen atom), 83.8
C-H: FC(F)(F)C1=NO[CH]C1 + [H] (hydrogen atom), 94.1
C-C: F[C](F)F + [C]1=NOCC1, 108.1
C-F: [F] (fluorine atom) + F[C](F)C1=NOCC1, 115.3

**FC1=NOCC1**

C-H: FC1=NOC[CH]1 + [H] (hydrogen atom), 83.8
C-H: FC1=NO[CH]C1 + [H] (hydrogen atom), 93.6
C-F: [F] (fluorine atom) + [C]1=NOCC1, 124.8

**FCC1=NOCC1**

C-H: FCC1=NOC[CH]1 + [H] (hydrogen atom), 84.1
C-H: F[CH]C1=NOCC1 + [H] (hydrogen atom), 86.2
C-H: FCC1=NO[CH]C1 + [H] (hydrogen atom), 93.7
C-F: [F] (fluorine atom) + [CH2]C1=NOCC1, 96.4
C-C: [CH2]F + [C]1=NOCC1, 105.7

**N#CC1=NOCC1**

C-H: N#CC1=NOC[CH]1 + [H] (hydrogen atom), 83.7
C-H: N#CC1=NO[CH]C1 + [H] (hydrogen atom), 94.2
C-C: [C]#N + [C]1=NOCC1, 130.4